# Calculated conformers (isolated molecules, atoms numbered as in the SMILES, hydrogens last, ±0.1 kcal/mol)

## O/N=C/c1cc2c(o1)S[C@H](Br)[C@H]2F

{"conformer": "1", "shape": "H14-O1-N2-C3 -180°; N2-C3-C4-C5 0°", "energy_above_the_lowest_kcal_per_mol": 0.00}
{"conformer": "2", "shape": "H14-O1-N2-C3 -180°; N2-C3-C4-C5 180°", "energy_above_the_lowest_kcal_per_mol": 0.01}

## O/N=C/c1cc2c(o1)S[C@H](Br)[C@@H]2F

{"conformer": "1", "shape": "H14-O1-N2-C3 180°; N2-C3-C4-C5 1°", "energy_above_the_lowest_kcal_per_mol": 0.00}
{"conformer": "2", "shape": "H14-O1-N2-C3 -180°; N2-C3-C4-C5 1°", "energy_above_the_lowest_kcal_per_mol": 1.28}
{"conformer": "3", "shape": "H14-O1-N2-C3 -179°; N2-C3-C4-C5 -180°", "energy_above_the_lowest_kcal_per_mol": 1.32}

## O/N=C\c1cc2c(o1)S[C@H](Br)[C@H]2F

{"conformer": "1", "shape": "H14-O1-N2-C3 -180°; N2-C3-C4-C5 0°", "energy_above_the_lowest_kcal_per_mol": 0.00}
{"conformer": "2", "shape": "H14-O1-N2-C3 -179°; N2-C3-C4-C5 -180°", "energy_above_the_lowest_kcal_per_mol": 3.35}
{"conformer": "3", "shape": "H14-O1-N2-C3 0°; N2-C3-C4-C5 -179°", "energy_above_the_lowest_kcal_per_mol": 6.42}

## O/N=C\c1cc2c(o1)S[C@H](Br)[C@@H]2F

{"conformer": "1", "shape": "H14-O1-N2-C3 -179°; N2-C3-C4-C5 0°", "energy_above_the_lowest_kcal_per_mol": 0.00}
{"conformer": "2", "shape": "H14-O1-N2-C3 -180°; N2-C3-C4-C5 1°", "energy_above_the_lowest_kcal_per_mol": 1.31}
{"conformer": "3", "shape": "H14-O1-N2-C3 180°; N2-C3-C4-C5 180°", "energy_above_the_lowest_kcal_per_mol": 3.39}
{"conformer": "4", "shape": "H14-O1-N2-C3 -180°; N2-C3-C4-C5 179°", "energy_above_the_lowest_kcal_per_mol": 4.61}
{"conformer": "5", "shape": "H14-O1-N2-C3 1°; N2-C3-C4-C5 179°", "energy_above_the_lowest_kcal_per_mol": 6.43}

## O/N=C\c1cc2ncnnc2cc1CNc1ccc2c(n1)NCC2

{"conformer": "1", "shape": "H25-O1-N2-C3 -176°; N2-C3-C4-C5 116°; C12-C13-C14-N15 133°; C13-C14-N15-C16 -56°; C14-N15-C16-C17 161°", "energy_above_the_lowest_kcal_per_mol": 0.00}
{"conformer": "2", "shape": "H25-O1-N2-C3 179°; N2-C3-C4-C5 -121°; C12-C13-C14-N15 -40°; C13-C14-N15-C16 -59°; C14-N15-C16-C17 163°", "energy_above_the_lowest_kcal_per_mol": 0.39}
{"conformer": "3", "shape": "H25-O1-N2-C3 -176°; N2-C3-C4-C5 -37°; C12-C13-C14-N15 5°; C13-C14-N15-C16 -75°; C14-N15-C16-C17 165°", "energy_above_the_lowest_kcal_per_mol": 0.55}
{"conformer": "4", "shape": "H25-O1-N2-C3 -174°; N2-C3-C4-C5 47°; C12-C13-C14-N15 -48°; C13-C14-N15-C16 -72°; C14-N15-C16-C17 -166°", "energy_above_the_lowest_kcal_per_mol": 0.92}

## O/N=C/c1cc2sncc2nc1C(F)(F)F

{"conformer": "1", "shape": "H17-O1-N2-C3 180°; N2-C3-C4-C5 1°; N11-C12-C13-F14 121°", "energy_above_the_lowest_kcal_per_mol": 0.00}
{"conformer": "2", "shape": "H17-O1-N2-C3 -179°; N2-C3-C4-C5 -180°; N11-C12-C13-F14 -119°", "energy_above_the_lowest_kcal_per_mol": 4.40}